**Acidities, computed (gas phase, 298.15 K, ±0.5 kcal/mol)**

**COc1nc(C(C)=O)c[nH]1**

ion formed                 atom  deprotonation enthalpy (kcal/mol)
COc1nc(C(C)=O)c[n-]1       N     336.2
[CH2-]C(=O)c1c[nH]c(OC)n1  C     369.8

**C=Cc1cccc(CCCO)c1**

ion formed            atom  deprotonation enthalpy (kcal/mol)
C=Cc1cccc(CCC[O-])c1  O     368.4

**C=C(C)C(N)(O)COC**

ion formed            atom  deprotonation enthalpy (kcal/mol)
C=C(C)C(N)([O-])COC   O     367.7
C=C(C)C([NH-])(O)COC  N     379.3

**C=CCC(CN)CCS(C)(=O)=O**

ion formed                  atom  deprotonation enthalpy (kcal/mol)
C=CCC(CN)CCS([CH2-])(=O)=O  C     363.2
C=CCC(CN)C[CH-]S(C)(=O)=O   C     363.5
C=CCC(C[NH-])CCS(C)(=O)=O   N     375.8

**COc1cccc(C=CB(O)O)c1**

ion formed               atom  deprotonation enthalpy (kcal/mol)
COc1cccc(C=CB([O-])O)c1  O     353.3

**NCC(O)c1ccncc1**

ion formed          atom  deprotonation enthalpy (kcal/mol)
NCC([O-])c1ccncc1   O     359.0
[NH-]CC(O)c1ccncc1  N     371.8

**CP(C)CC(=O)C(O)[SiH3]**

ion formed                 atom  deprotonation enthalpy (kcal/mol)
CP(C)[CH-]C(=O)C(O)[SiH3]  C     343.6
CP(C)CC(=O)[C-](O)[SiH3]   C     344.9